Relaxed molecules: calculated positions (Å); atoms in the order of the SMILES, hydrogens last

## CC(=O)O/C=C\c1cccs1

19
CC(=O)O/C=C\c1cccs1
C -2.674 -1.048 2.011
C -2.578 -1.056 0.518
O -3.416 -1.433 -0.251
O -1.366 -0.562 0.131
C -1.105 -0.510 -1.220
C 0.066 -0.035 -1.651
C 1.171 0.463 -0.860
C 2.358 0.933 -1.374
C 3.273 1.357 -0.381
C 2.769 1.205 0.881
S 1.191 0.548 0.866
H -2.512 -0.039 2.383
H -3.650 -1.412 2.312
H -1.892 -1.681 2.425
H -1.893 -0.871 -1.861
H 0.210 -0.023 -2.722
H 2.553 0.966 -2.436
H 4.253 1.756 -0.588
H 3.243 1.445 1.817

Double bonds: C2=O3, C5=C6
Aromatic bonds: C7:C8, C7:S11, C8:C9, C9:C10, C10:S11

## O[C@H](Cl)Cc1ccc(C(F)(F)F)cc1

22
O[C@H](Cl)Cc1ccc(C(F)(F)F)cc1
O -1.090 2.804 -1.120
C -2.081 2.247 -0.339
Cl -1.844 2.683 1.406
C -2.192 0.730 -0.474
C -0.900 0.017 -0.192
C 0.040 -0.164 -1.209
C 1.260 -0.776 -0.951
C 1.547 -1.219 0.335
C 2.846 -1.918 0.602
F 2.772 -3.226 0.315
F 3.841 -1.416 -0.138
F 3.213 -1.822 1.883
C 0.616 -1.059 1.355
C -0.598 -0.441 1.091
H -0.260 2.361 -0.918
H -3.012 2.728 -0.618
H -2.979 0.381 0.191
H -2.502 0.536 -1.502
H -0.189 0.171 -2.212
H 1.984 -0.907 -1.742
H 0.845 -1.407 2.352
H -1.315 -0.304 1.888

Aromatic bonds: C5:C6, C5:C14, C6:C7, C7:C8, C8:C13, C13:C14